**Calculated bonds broken and formed (gas phase, 298.15 K, bond dissociation enthalpies in kJ/mol, machine-learned potential, ±2 kJ/mol)**

O=C1CC(CCl)C(=O)N1 + hydrogen bromide, Br → O=C1NC(=O)C(CCl)C1Br + hydrogen, [H][H]; broken C-H in O=C1CC(CCl)C(=O)N1 402.6, Br-H in hydrogen bromide, Br 364.7; formed C-Br in O=C1NC(=O)C(CCl)C1Br 258.7, H-H in hydrogen, [H][H] 435.4; ΔH 767.3 - 694.1 = 73.2 kJ/mol

C=C(C)C(C)(N)O + ammonia, N → CC(N)(N)O + propene, C=CC; broken C-C in C=C(C)C(C)(N)O 389.1, N-H in ammonia, N 448.6; formed C-N in CC(N)(N)O 376.0, C-H in propene, C=CC 450.4; ΔH 837.7 - 826.4 = 11.3 kJ/mol

OCc1ccc(Cc2ccccc2)cc1 + methane, C → toluene, Cc1ccccc1 + Cc1ccc(CO)cc1; broken C-C in OCc1ccc(Cc2ccccc2)cc1 377.7, C-H in methane, C 438.0; formed C-C in toluene, Cc1ccccc1 431.1, C-H in Cc1ccc(CO)cc1 373.9; ΔH 815.7 - 805.0 = 10.7 kJ/mol